**Calculated bonds broken and formed (isolated molecules, 298.15 K, bond dissociation enthalpies in kcal/mol, ±0.7 kcal/mol)**

CS(=O)(=O)c1nc2ccc(C(F)(F)F)cc2[nH]1 + ClCl -> Cl + O=S(=O)(CCl)c1nc2ccc(C(F)(F)F)cc2[nH]1: ΔH -22.5 kcal/mol
  broken: H-C in CS(=O)(=O)c1nc2ccc(C(F)(F)F)cc2[nH]1 104.9, Cl-Cl in ClCl 57.8
  formed: H-Cl in Cl 103.0, C-Cl in O=S(=O)(CCl)c1nc2ccc(C(F)(F)F)cc2[nH]1 82.2